Conformers (calculated, isolated molecules, atoms numbered as in the SMILES, hydrogens last, ±0.1 kcal/mol):

C#CCOC(=O)[C@@H](O)SC:

| conformer | shape | relative energy (kcal/mol) |
| --- | --- | --- |
| 1 | C2-C3-O4-C5 -77°; C3-O4-C5-O6 -6°; O4-C5-C7-O8 159°; C5-C7-O8-H15 21°; C5-C7-S9-C10 -60°; hydrogen bond O8-H···O6 2.10 Å | 0.00 |
| 2 | C2-C3-O4-C5 179°; C3-O4-C5-O6 -3°; O4-C5-C7-O8 155°; C5-C7-O8-H15 23°; C5-C7-S9-C10 -67°; hydrogen bond O8-H···O6 2.13 Å | 0.49 |
| 3 | C2-C3-O4-C5 81°; C3-O4-C5-O6 -1°; O4-C5-C7-O8 157°; C5-C7-O8-H15 20°; C5-C7-S9-C10 -65°; hydrogen bond O8-H···O6 2.11 Å | 0.50 |
| 4 | C2-C3-O4-C5 81°; C3-O4-C5-O6 0°; O4-C5-C7-O8 163°; C5-C7-O8-H15 30°; C5-C7-S9-C10 -179°; hydrogen bond O8-H···O6 2.17 Å | 0.99 |

O=CN1C[C@@H]1CC(=O)O:

| conformer | shape | relative energy (kcal/mol) |
| --- | --- | --- |
| 1 | O1-C2-N3-C4 41°; C4-C5-C6-C7 -148°; C5-C6-C7-O8 -6°; C6-C7-O9-H16 180° | 0.00 |
| 2 | O1-C2-N3-C4 -115°; C4-C5-C6-C7 88°; C5-C6-C7-O8 3°; C6-C7-O9-H16 -179° | 0.95 |
| 3 | O1-C2-N3-C4 40°; C4-C5-C6-C7 -143°; C5-C6-C7-O8 155°; C6-C7-O9-H16 -178° | 1.43 |
| 4 | O1-C2-N3-C4 -121°; C4-C5-C6-C7 -151°; C5-C6-C7-O8 -167°; C6-C7-O9-H16 1°; hydrogen bond O9-H···O1 1.99 Å | 2.88 |
| 5 | O1-C2-N3-C4 34°; C4-C5-C6-C7 -29°; C5-C6-C7-O8 141°; C6-C7-O9-H16 9° | 3.16 |

C=C[C@@]1(N)C[C@@H](Cl)[C@@H]1Sc1nsnc1F:

| conformer | shape | relative energy (kcal/mol) |
| --- | --- | --- |
| 1 | C1-C2-C3-N4 0°; C2-C3-N4-H19 -61°; C6-C8-S9-C10 156°; C8-S9-C10-N11 0° | 0.00 |
| 2 | C1-C2-C3-N4 -117°; C2-C3-N4-H19 -63°; C6-C8-S9-C10 160°; C8-S9-C10-N11 3° | 0.70 |
| 3 | C1-C2-C3-N4 6°; C2-C3-N4-H19 55°; C6-C8-S9-C10 -168°; C8-S9-C10-N11 117° | 1.43 |
| 4 | C1-C2-C3-N4 -123°; C2-C3-N4-H19 52°; C6-C8-S9-C10 175°; C8-S9-C10-N11 121° | 2.91 |
| 5 | C1-C2-C3-N4 106°; C2-C3-N4-H19 -177°; C6-C8-S9-C10 180°; C8-S9-C10-N11 -1° | 2.97 |